Bonds broken and formed (computed, isolated molecules, 298.15 K, bond dissociation enthalpies in kJ/mol, machine-learned potential, ±3 kJ/mol)

CC(=O)Oc1c[nH]c2cc(N(C)C)ccc12 + ClCl (chlorine) -> CN(C)c1ccc2c(Cl)c[nH]c2c1 + CC(=O)OCl
Broken: C-O in CC(=O)Oc1c[nH]c2cc(N(C)C)ccc12 438.9, Cl-Cl in ClCl (chlorine) 242.0
Formed: C-Cl in CN(C)c1ccc2c(Cl)c[nH]c2c1 426.7, O-Cl in CC(=O)OCl 196.7
ΔH = 680.9 - 623.4 = 57.5 kJ/mol

CC(=O)Oc1c[nH]c2cc(N)ccc12 + S (hydrogen sulfide) -> NS + CC(=O)Oc1c[nH]c2ccccc12
Broken: N-C in CC(=O)Oc1c[nH]c2cc(N)ccc12 432.2, S-H in S (hydrogen sulfide) 380.5
Formed: N-S in NS 278.6, C-H in CC(=O)Oc1c[nH]c2ccccc12 472.6
ΔH = 812.7 - 751.2 = 61.5 kJ/mol

CC(=O)Oc1ccc2c(C(C)(C)C)c[nH]c2c1 + ClCl (chlorine) -> CC(=O)Oc1cc(Cl)c2c(C(C)(C)C)c[nH]c2c1 + Cl (hydrogen chloride)
Broken: C-H in CC(=O)Oc1ccc2c(C(C)(C)C)c[nH]c2c1 469.1, Cl-Cl in ClCl (chlorine) 242.0
Formed: C-Cl in CC(=O)Oc1cc(Cl)c2c(C(C)(C)C)c[nH]c2c1 386.7, H-Cl in Cl (hydrogen chloride) 431.1
ΔH = 711.1 - 817.8 = -106.7 kJ/mol